# Tautomers, calculated (isolated molecules, 298.15 K, ±0.016 eV)

{"tautomer_a": "CC=C1CC(=N)N=N1", "tautomer_b": "C=Cc1cc(N)n[nH]1", "delta_h_a_to_b_ev": -0.867, "delta_g_a_to_b_ev": -0.866}
{"tautomer_a": "C=CC1=NN=C(N)C1", "tautomer_b": "C=Cc1cc(N)n[nH]1", "delta_h_a_to_b_ev": -0.534, "delta_g_a_to_b_ev": -0.552}
{"tautomer_a": "CC=C1C=C(N)N=N1", "tautomer_b": "C=Cc1cc(N)n[nH]1", "delta_h_a_to_b_ev": -0.698, "delta_g_a_to_b_ev": -0.701}